Geometry, calculated (isolated molecules, Å, at the energy minimum)

36
C9H16F3N6OP
H 0.6997 -0.5188 -2.4406
N 0.5957 1.9036 -2.3626
H -2.5946 0.4639 -1.5812
H -3.9557 -1.4458 -2.0666
H -1.1376 -0.5086 -0.0192
C 0.2692 2.9999 2.3444
H -0.3522 -3.9535 -0.0201
H -0.7280 3.3799 2.1317
C -1.0068 -2.3465 -1.0939
C 0.5755 1.9223 -0.1758
H -0.5042 -2.7071 -1.9981
F 2.0193 -0.9524 3.0165
N 0.6119 3.1257 -1.9505
H 1.0022 3.7179 1.9842
C -2.0229 -0.3599 -2.0031
H 0.3701 2.8628 3.4197
F 3.8389 0.1545 3.3305
H -0.7980 -2.6794 0.9076
F 1.9863 0.8706 4.1648
H -2.7559 -2.0236 -3.2110
H -2.8763 -2.4787 -0.3502
H 2.8227 2.0088 1.8939
C -2.8941 -1.6308 -2.2045
C 2.5307 0.2828 3.0854
O 1.4541 -0.8644 -0.5471
N -2.4289 -2.6456 -1.2467
H -1.6077 -0.0114 -2.9491
C 0.4780 -0.3220 -1.3880
N -0.3433 -2.9444 0.0413
P 0.4662 1.3628 1.5554
C 2.2777 1.0677 1.8304
C -0.9158 -0.8168 -1.0459
N 0.6039 3.1768 -0.5950
H 2.6558 0.4815 0.9958
H 1.1005 -1.7002 -0.1858
N 0.5636 1.1283 -1.2667
SMILES: C[P@](CC(F)(F)F)c1nnnn1[C@@H](O)[C@H]1CCN[C@@H]1N

23
C8H10F4O
C 2.3291 -1.3571 -0.5060
H 0.0433 0.7737 -2.1515
C -0.6647 0.9664 -0.0934
F -3.1149 1.3159 1.0818
H 1.1357 -2.7535 0.7104
C -0.5720 -0.1615 1.0038
H -0.8479 0.2031 1.9905
H 2.3991 -1.9741 1.7010
C 1.7288 -1.8530 0.8548
F -4.0199 1.4432 -0.8728
C 0.9722 -0.6400 -0.7156
F -2.6511 2.9659 -0.2041
H 3.1431 -0.6541 -0.3298
H 2.6318 -2.1029 -1.2356
H 1.2290 1.4906 -1.0498
F -1.4393 -1.1881 0.6858
C -2.9058 1.6487 -0.1974
O -1.9274 0.9396 -0.7685
H 0.2685 -1.4025 -1.0581
C 0.8583 -0.5777 0.7904
H 1.4825 0.2574 1.1315
H -0.5424 1.9390 0.3830
C 0.4639 0.7210 -1.1504
SMILES: F[C@H]1[C@H]2CC[C@@H]2C[C@H]1OC(F)(F)F

23
C8H10F4O
C 0.7756 -0.4533 0.7960
H 0.0001 -2.0295 -0.4757
C -0.8507 -0.0971 -1.1208
C -1.5594 -2.6634 1.2837
C -0.3810 -1.1105 -0.0328
O -1.5101 -1.4136 0.8078
C 1.4839 2.2212 0.0571
F -1.6787 -3.5756 0.3125
F -0.4674 -2.9960 1.9832
C 0.3108 0.8779 -1.0991
H 0.9453 2.8253 -2.0857
C 0.5297 2.4102 -1.1719
C 0.6195 0.9813 0.3776
H -1.7703 0.3717 -0.7707
F -2.6096 -2.7642 2.0775
H 1.5351 3.0156 0.7962
H 0.6934 -0.6846 1.8546
H 1.1770 0.4180 -1.5821
H 2.4843 1.9425 -0.2677
H -0.3625 2.9641 -0.8809
H -0.2933 1.3381 0.8692
H -1.0486 -0.5965 -2.0662
F 1.9769 -0.9813 0.3384
SMILES: F[C@H]1[C@H]2CC[C@@H]2C[C@@H]1OC(F)(F)F

23
C8H10F4O
H -2.8579 1.8069 1.3295
C 0.3707 -1.0441 0.5504
C 0.4080 -0.5760 -0.9367
H -0.3067 -1.8926 0.6504
C -0.5007 0.6865 -1.0755
H -2.0009 -0.1866 0.1282
O 1.7402 -0.1801 -1.3256
H 1.3607 -1.3456 0.8815
C -1.2765 0.6310 0.2076
C -1.7908 1.6099 1.2886
H -1.8937 -0.1936 2.5442
H 0.5716 0.9807 1.1732
F 3.6776 -0.6437 -2.1480
H 0.1250 1.5749 -1.1603
C -0.2049 0.2071 1.1886
H 0.0503 -1.3361 -1.6290
C -1.1833 0.6018 2.3220
H -0.7659 0.9969 3.2439
H -1.2375 2.5477 1.2905
F 1.9458 -1.4720 -3.1250
C 2.4632 -1.1202 -1.9437
F 2.5683 -2.2486 -1.2275
F -1.2626 0.5960 -2.2271
SMILES: F[C@H]1[C@@H]2CC[C@H]2C[C@@H]1OC(F)(F)F